**Conformers, computed (isolated molecules, atoms numbered as in the SMILES, hydrogens last, machine-learned potential, ±0.4 kJ/mol)**

**N#Cc1ccc(C[C@@H](N)[C@H]2CO2)cc1**

| conformer | shape | relative energy (kJ/mol) |
| --- | --- | --- |
| 1 | C5-C6-C7-C8 -98°; C6-C7-C8-N9 63°; C7-C8-N9-H20 -65°; C7-C8-C10-C11 97° | 0.00 |
| 2 | C5-C6-C7-C8 78°; C6-C7-C8-N9 60°; C7-C8-N9-H20 63°; C7-C8-C10-C11 -151° | 0.86 |
| 3 | C5-C6-C7-C8 100°; C6-C7-C8-N9 177°; C7-C8-N9-H20 -63°; C7-C8-C10-C11 96° | 1.18 |
| 4 | C5-C6-C7-C8 100°; C6-C7-C8-N9 176°; C7-C8-N9-H20 61°; C7-C8-C10-C11 -146° | 1.74 |
| 5 | C5-C6-C7-C8 86°; C6-C7-C8-N9 -62°; C7-C8-N9-H20 -176°; C7-C8-C10-C11 94° | 3.13 |

**NC(=O)[C@@H](N)C[SiH3]**

| conformer | shape | relative energy (kJ/mol) |
| --- | --- | --- |
| 1 | H8-N1-C2-O3 175°; N1-C2-C4-N5 -12°; C2-C4-N5-H11 -83°; C2-C4-C6-Si7 54° | 0.00 |
| 2 | H8-N1-C2-O3 175°; N1-C2-C4-N5 -16°; C2-C4-N5-H11 163°; C2-C4-C6-Si7 168° | 3.10 |
| 3 | H8-N1-C2-O3 9°; N1-C2-C4-N5 -6°; C2-C4-N5-H11 -78°; C2-C4-C6-Si7 -73° | 3.59 |
| 4 | H8-N1-C2-O3 -5°; N1-C2-C4-N5 13°; C2-C4-N5-H11 85°; C2-C4-C6-Si7 167° | 4.26 |
| 5 | H8-N1-C2-O3 -175°; N1-C2-C4-N5 11°; C2-C4-N5-H11 -156°; C2-C4-C6-Si7 -64° | 5.02 |